Isomers of C11H11FO2 (calculated, isolated molecules, 298.15 K, from a machine-learned potential, ±0.2 kcal/mol)

{"isomer": "COC(=O)c1cccc(/C=C/CF)c1", "delta_h_relative_to_the_lowest_isomer_listed_kcal_per_mol": 0.0}
{"isomer": "COC(=O)c1cccc(/C=C\\CF)c1", "delta_h_relative_to_the_lowest_isomer_listed_kcal_per_mol": 1.7}